Computed positions (nm), a relaxed molecule. Atoms in the order of the SMILES, hydrogens last

# CC(C)(C)CN(C=O)COC(F)(F)F

Double bond: C7=O8

C1: at (-0.0713, 0.2089, -0.1653)
C2: at (0.0147, 0.1385, -0.0605)
C3: at (0.1599, 0.1830, -0.0750)
C4: at (-0.0360, 0.1745, 0.0790)
C5: at (0.0015, -0.0119, -0.0866)
N6: at (0.0751, -0.0973, 0.0062)
C7: at (0.1961, -0.1498, -0.0310)
O8: at (0.2560, -0.1202, -0.1317)
C9: at (0.0068, -0.1553, 0.1153)
O10: at (-0.0791, -0.2618, 0.0658)
C11: at (-0.1902, -0.2819, 0.1373)
F12: at (-0.1642, -0.3058, 0.2666)
F13: at (-0.2546, -0.3855, 0.0876)
F14: at (-0.2725, -0.1761, 0.1345)
H15: at (-0.1761, 0.1800, -0.1560)
H16: at (-0.0378, 0.1844, -0.2661)
H17: at (-0.0651, 0.3170, -0.1530)
H18: at (0.2238, 0.1340, -0.0016)
H19: at (0.1987, 0.1587, -0.1739)
H20: at (0.1675, 0.2907, -0.0600)
H21: at (-0.0323, 0.2826, 0.0934)
H22: at (-0.1393, 0.1423, 0.0934)
H23: at (0.0262, 0.1293, 0.1565)
H24: at (-0.1036, -0.0412, -0.0816)
H25: at (0.0383, -0.0345, -0.1866)
H26: at (0.2348, -0.2217, 0.0426)
H27: at (-0.0552, -0.0818, 0.1658)
H28: at (0.0779, -0.1992, 0.1849)